# Deprotonation enthalpies, calculated (isolated molecules, 298.15 K, from a machine-learned potential, ±2 kJ/mol)

## C#CCC1CC1C=CO

ion formed: atom; deprotonation enthalpy (kJ/mol)
- C#CCC1CC1C=C[O-]: O; 1475.5
- [C-]#CCC1CC1C=CO: C; 1546.9

## C#CCC1CC1C=CS(C)(=O)=O

- C#CCC1CC1C=CS([CH2-])(=O)=O: C; 1527.7
- [C-]#CCC1CC1C=CS(C)(=O)=O: C; 1533.6

## C#CCC1CC1C=Cc1ccc(OC)cc1

- [C-]#CCC1CC1C=Cc1ccc(OC)cc1: C; 1574.6

## C#CCC=CC1CC1C1CCC1

- [C-]#CCC=CC1CC1C1CCC1: C; 1583.2

## C#CCC=CC1CC1CCl

- [C-]#CCC=CC1CC1CCl: C; 1568.4